# Isomers of C14H14OS, calculated (isolated molecules, 298.15 K, from a machine-learned potential, ±1.1 kJ/mol)

isomer: enthalpy above the lowest of these (kJ/mol)
c1ccc(O[C@@H]2CC[C@@H]2c2cccs2)cc1: 9
c1ccc(O[C@@H]2CC[C@H]2c2cccs2)cc1: 0